Calculated reaction thermochemistry (gas phase, 298.15 K, from a machine-learned potential, ±4 kJ/mol)

reaction	heat of reaction (kJ/mol)	Gibbs energy of reaction (kJ/mol)	log10 K
CC(=O)c1cc2cccc(O)c2[nH]1 + hydrogen, [H][H] ⇌ CC(O)c1cc2cccc(O)c2[nH]1	-40.1	-2.3	0.4
CC(=O)c1cc2cccc(S)c2[nH]1 + chlorine, ClCl ⇌ CC(=O)c1cc2ccc(Cl)c(S)c2[nH]1 + hydrogen chloride, Cl	-119.8	-118.6	20.8
CC(=O)c1cccc2cc(-c3ccccc3)[nH]c12 + hydrogen cyanide, C#N ⇌ CC(O)(C#N)c1cccc2cc(-c3ccccc3)[nH]c12	-12.2	35.5	-6.2
CC(=O)c1cccc2cc(Br)[nH]c12 + hydroxylamine, NO ⇌ CC(=NO)c1cccc2cc(Br)[nH]c12 + water, O	-38.9	-33.0	5.8
CC(=O)c1cccc2cc(C(C)(C)C)[nH]c12 + methane, C ⇌ CC(=O)c1cccc2cc(C)[nH]c12 + isobutane, CC(C)C	18.9	8.9	-1.6
CC(=O)c1cccc2cc(C(C)C)[nH]c12 + methylamine, CN ⇌ CN=C(C)c1cccc2cc(C(C)C)[nH]c12 + water, O	1.1	6.4	-1.1
CC(=O)c1cccc2cc(C3CC3)[nH]c12 + methane, C ⇌ acetaldehyde, CC=O + Cc1cccc2cc(C3CC3)[nH]c12	64.3	52.0	-9.1
CC(=O)c1cccc2cc(C=O)[nH]c12 + hydrogen, [H][H] ⇌ CC(=O)c1cccc2cc(CO)[nH]c12	-57.3	-22.6	4.0
CC(=O)c1cccc2cc(CN)[nH]c12 + water, O ⇌ CC(O)(O)c1cccc2cc(CN)[nH]c12	-1.4	48.4	-8.5
CC(=O)c1cccc2cc(CO)[nH]c12 + chlorine, ClCl ⇌ CC(=O)c1cccc2cc(C(O)Cl)[nH]c12 + hydrogen chloride, Cl	-134.1	-129.8	22.7
CC(=O)c1cccc2cc(Cl)[nH]c12 + nitric acid, O[N+](=O)[O-] ⇌ CC(=O)c1cccc2c([N+](=O)[O-])c(Cl)[nH]c12 + water, O	-113.9	-107.7	18.9
CC(=O)c1cccc2cc(N(C)C)[nH]c12 + methane, C ⇌ acetaldehyde, CC=O + Cc1cccc2cc(N(C)C)[nH]c12	66.8	54.8	-9.6